Electron affinities of radicals (computed, gas phase, 298.15 K, ±0.4 kcal/mol)

radical: anion, electron affinity (kcal/mol)
COCOCC[O]: COCOCC[O-], 47.3